## Bond strengths (computed, isolated molecules, 298.15 K, machine-learned potential, ±0.02 eV)

### CC1CC(S(C)(=O)=O)CCC1C(C)(C)C

bond,radicals formed,bond dissociation enthalpy (eV)
C-S,CC1CC([S](=O)=O)CCC1C(C)(C)C + [CH3],3.076
C-S,CC1C[CH]CCC1C(C)(C)C + C[S](=O)=O,3.144
C-C,CC1[CH]CCC(S(C)(=O)=O)C1 + C[C](C)C,3.456
C-C,C[C](C)C1CCC(S(C)(=O)=O)CC1C + [CH3],3.536
C-C,[CH3] + CC(C)(C)C1[CH]CC(S(C)(=O)=O)CC1,3.678
C-H,CC1CC(S(C)(=O)=O)CC[C]1C(C)(C)C + [H],4.121
C-H,CC1C[C](S(C)(=O)=O)CCC1C(C)(C)C + [H],4.188
C-H,C[C]1CC(S(C)(=O)=O)CCC1C(C)(C)C + [H],4.197
C-H,CC1CC(S(C)(=O)=O)[CH]CC1C(C)(C)C + [H],4.233
C-H,CC1CC(S(C)(=O)=O)C[CH]C1C(C)(C)C + [H],4.258
C-H,CC1[CH]C(S(C)(=O)=O)CCC1C(C)(C)C + [H],4.324
C-H,[CH2]C(C)(C)C1CCC(S(C)(=O)=O)CC1C + [H],4.366
C-H,[CH2]C1CC(S(C)(=O)=O)CCC1C(C)(C)C + [H],4.371
C-H,[CH2]S(=O)(=O)C1CCC(C(C)(C)C)C(C)C1 + [H],4.520

### NC1CC1C=CCF

bond,radicals formed,bond dissociation enthalpy (eV)
C-H,NC1CC1C=C[CH]F + [H],3.643
C-N,[NH2] + FCC=CC1[CH]C1,4.159
N-H,[NH]C1CC1C=CCF + [H],4.162
C-F,[CH2]C=CC1CC1N + [F],4.196
C-H,NC1C[C]1C=CCF + [H],4.200
C-H,N[C]1CC1C=CCF + [H],4.273
C-C,[CH]=CC1CC1N + [CH2]F,4.492
C-H,NC1CC1[C]=CCF + [H],4.652
C-H,NC1[CH]C1C=CCF + [H],4.738
C-H,NC1CC1C=[C]CF + [H],4.796
C-C,NC1[CH]C1 + [CH]=CCF,4.868

### CC1(c2ccc(F)cc2)OCCO1

bond,radicals formed,bond dissociation enthalpy (eV)
C-C,[CH3] + Fc1ccc([C]2OCCO2)cc1,3.407
C-H,CC1(c2ccc(F)cc2)O[CH]CO1 + [H],4.133
C-C,C[C]1OCCO1 + Fc1cc[c]cc1,4.329
C-H,[CH2]C1(c2ccc(F)cc2)OCCO1 + [H],4.541
C-H,CC1(c2[c]cc(F)cc2)OCCO1 + [H],4.930
C-H,CC1(c2c[c]c(F)cc2)OCCO1 + [H],4.988
C-F,CC1(c2cc[c]cc2)OCCO1 + [F],5.494